**Conformers (calculated, isolated molecules, atoms numbered as in the SMILES, hydrogens last, ±0.4 kJ/mol)**

O=[N+]([O-])[C@H]1C[C@H]2CCC[C@@H]1C2

conformer	shape	energy above the lowest (kJ/mol)
1	O1-N2-C4-C5 177°; C5 on C6 axial; C4 on C10 axial	0.0
2	O1-N2-C4-C5 -21°	21.1

O=[N+]([O-])[C@H]1C[C@@H]2CCC[C@H]1C2

conformer	shape	energy above the lowest (kJ/mol)
1	O1-N2-C4-C5 144°; C5 on C6 axial; C4 on C10 axial	0.0
2	O1-N2-C4-C5 -63°	24.7

O=[N+]([O-])c1ccc([C@H]2C[C@H]3CCC[C@@H]2C3)cc1

conformer	shape	energy above the lowest (kJ/mol)
1	O1-N2-C4-C5 180°; C6-C7-C8-C9 -163°; C9 on C10 axial; C8 on C14 axial	0.0
2	O1-N2-C4-C5 179°; C6-C7-C8-C9 -155°	21.5
3	O1-N2-C4-C5 1°; C6-C7-C8-C9 151°	23.5

O=[N+]([O-])c1ccc([C@H]2C[C@@H]3CCC[C@H]2C3)cc1

conformer	shape	energy above the lowest (kJ/mol)
1	O1-N2-C4-C5 0°; C6-C7-C8-C9 -45°; C9 on C10 axial; C8 on C14 axial	0.0
2	O1-N2-C4-C5 -179°; C6-C7-C8-C9 -92°; C9 on C10 axial; C8 on C14 axial	0.8
3	O1-N2-C4-C5 179°; C6-C7-C8-C9 121°	22.2
4	O1-N2-C4-C5 0°; C6-C7-C8-C9 16°	28.2

OB(O)[C@H]1C[C@H]2CCC[C@@H]1C2

conformer	shape	energy above the lowest (kJ/mol)
1	H12-O1-B2-O3 -179°; O1-B2-O3-H13 0°; O1-B2-C4-C5 -174°; C5 on C6 axial; C4 on C10 axial	0.0
2	H12-O1-B2-O3 -179°; O1-B2-O3-H13 -179°; O1-B2-C4-C5 16°; C5 on C6 axial; C4 on C10 axial	8.5
3	H12-O1-B2-O3 0°; O1-B2-O3-H13 0°; O1-B2-C4-C5 -172°; C5 on C6 axial; C4 on C10 axial	12.2

OB(O)[C@H]1C[C@@H]2CCC[C@H]1C2

conformer	shape	energy above the lowest (kJ/mol)
1	H12-O1-B2-O3 179°; O1-B2-O3-H13 1°; O1-B2-C4-C5 36°; C5 on C6 axial; C4 on C10 axial	0.0
2	H12-O1-B2-O3 -1°; O1-B2-O3-H13 0°; O1-B2-C4-C5 7°; C5 on C6 axial; C4 on C10 axial	12.4
3	H12-O1-B2-O3 0°; O1-B2-O3-H13 1°; O1-B2-C4-C5 -106°; C5 on C6 axial; C4 on C10 axial	12.6
4	H12-O1-B2-O3 0°; O1-B2-O3-H13 1°; O1-B2-C4-C5 -71°; C5 on C6 axial; C4 on C10 axial	12.8